## Computed conformers (isolated molecules, atoms numbered as in the SMILES, hydrogens last, machine-learned potential, ±0.4 kJ/mol)

### CO[C@@]1(C)CC[C@H](/N=C\c2nn[nH]n2)C1

conformer	shape	ΔE (kJ/mol)
1	C1-O2-C3-C4 -61°; C6-C7-N8-C9 154°; N8-C9-C10-N11 -169°	0.0
2	C1-O2-C3-C4 -60°; C6-C7-N8-C9 154°; N8-C9-C10-N11 13°	0.5
3	C1-O2-C3-C4 53°; C6-C7-N8-C9 156°; N8-C9-C10-N11 -169°	0.7
4	C1-O2-C3-C4 -64°; C6-C7-N8-C9 91°; N8-C9-C10-N11 -15°	1.0
5	C1-O2-C3-C4 -63°; C6-C7-N8-C9 91°; N8-C9-C10-N11 168°	1.0

### C=C[C@@H](CCl)O/C=C/C(C)(C)C

conformer	shape	ΔE (kJ/mol)
1	C1-C2-C3-C4 -122°; C2-C3-C4-Cl5 -72°; C2-C3-O6-C7 158°; C3-O6-C7-C8 2°; C7-C8-C9-C10 -1°	0.0
2	C1-C2-C3-C4 108°; C2-C3-C4-Cl5 -67°; C2-C3-O6-C7 76°; C3-O6-C7-C8 0°; C7-C8-C9-C10 0°	0.9
3	C1-C2-C3-C4 103°; C2-C3-C4-Cl5 -174°; C2-C3-O6-C7 78°; C3-O6-C7-C8 -2°; C7-C8-C9-C10 -120°	0.9
4	C1-C2-C3-C4 -124°; C2-C3-C4-Cl5 -68°; C2-C3-O6-C7 157°; C3-O6-C7-C8 150°; C7-C8-C9-C10 122°	3.2
5	C1-C2-C3-C4 -117°; C2-C3-C4-Cl5 61°; C2-C3-O6-C7 82°; C3-O6-C7-C8 -7°; C7-C8-C9-C10 -119°	5.3

### C#Cc1ccc(CC=C)cc1

conformer	shape	ΔE (kJ/mol)
1	C5-C6-C7-C8 89°; C6-C7-C8-C9 0°	0.0
2	C5-C6-C7-C8 55°; C6-C7-C8-C9 -118°	0.4